# Bond strengths of CC(C)(C)c1cccc(OC[N+](=O)[O-])c1 (calculated, isolated molecules, 298.15 K, ±0.6 kcal/mol)

| bond | radicals formed | bond dissociation enthalpy (kcal/mol) |
| --- | --- | --- |
| C-H | CC(C)(C)c1cc[c]c(OC[N+](=O)[O-])c1 + [H] | 113.2 |
| C-H | CC(C)(C)c1c[c]cc(OC[N+](=O)[O-])c1 + [H] | 112.7 |
| C-H | CC(C)(C)c1[c]ccc(OC[N+](=O)[O-])c1 + [H] | 112.4 |
| C-H | CC(C)(C)c1[c]c(OC[N+](=O)[O-])ccc1 + [H] | 111.2 |
| C-H | [CH2]C(C)(C)c1cccc(OC[N+](=O)[O-])c1 + [H] | 102.5 |
| C-O | CC(C)(C)c1c[c]ccc1 + [O]C[N+](=O)[O-] | 101.6 |
| C-C | C[C](C)C + O=[N+]([O-])COc1c[c]ccc1 | 99.2 |
| C-H | CC(C)(C)c1cccc(O[CH][N+](=O)[O-])c1 + [H] | 94.1 |
| C-C | [CH3] + C[C](C)c1cccc(OC[N+](=O)[O-])c1 | 75.9 |
| C-O | CC(C)(C)c1cccc([O])c1 + [CH2][N+](=O)[O-] | 65.4 |
| C-N | [CH2]Oc1cccc(C(C)(C)C)c1 + O=[N+][O-] | 58.0 |